Calculated positions (Å), relaxed molecules. Atoms in no particular order

atom,x (Å),y (Å),z (Å)
H1,2.642,1.690,-0.671
S2,1.113,1.697,1.183
C3,-0.182,1.244,0.018
H4,-1.346,-2.442,-1.105
H5,-0.015,-0.367,1.853
H6,-1.071,1.794,0.317
H7,-2.472,-2.070,0.224
H8,-2.948,-1.757,-1.463
C9,2.591,1.180,0.289
O10,-1.636,-0.421,-0.725
C11,-0.526,-0.237,0.039
C12,-2.123,-1.764,-0.759
H13,2.612,0.106,0.142
H14,0.091,1.536,-0.993
O15,-0.708,-0.747,1.296
H16,3.437,1.488,0.899
F17,0.542,-0.928,-0.546

Bonds of each atom but hydrogen, with their lengths:
S2: C3 1.800, C9 1.803
C3: S2 1.800, H6 1.087, C11 1.521, H14 1.087
C9: H1 1.088, S2 1.803, H13 1.084, H16 1.088
O10: C11 1.360, C12 1.429
C11: C3 1.521, O10 1.360, O15 1.369, F17 1.400
C12: H4 1.088, H7 1.087, H8 1.085, O10 1.429
O15: H5 0.967, C11 1.369
F17: C11 1.400

SMILES: CO[C@@](O)(F)CSC

Atoms in the order of the SMILES: C12, O10, C11, O15, F17, C3, S2, C9

atom,x (Å),y (Å),z (Å)
H1,-1.174,-0.115,-2.332
C2,1.187,-0.319,-0.989
C3,-0.520,2.955,-0.089
H4,0.891,-3.684,1.584
C5,0.673,-2.624,1.695
C6,0.189,0.813,-0.963
C7,-0.990,0.745,-1.701
C8,-0.242,-2.056,0.560
H9,1.325,1.987,0.425
H10,-0.612,-2.777,-0.170
C11,0.978,-1.248,0.156
H12,-1.078,-1.470,0.944
H13,-2.837,1.705,-2.217
H14,-2.421,3.679,-0.782
H15,2.764,-1.507,1.469
C16,-1.695,2.879,-0.831
O17,0.244,-2.459,3.027
H18,2.205,0.073,-0.958
C19,0.413,1.928,-0.154
H20,1.077,-0.873,-1.924
H21,-0.330,3.815,0.538
C22,-1.928,1.771,-1.636
C23,1.744,-1.696,1.165
H24,0.135,-1.518,3.182

Bonds of each atom but hydrogen, with their lengths:
C2: C6 1.509, C11 1.489, H18 1.091, H20 1.092
C3: C16 1.392, C19 1.389, H21 1.081
C5: H4 1.088, C8 1.565, O17 1.409, C23 1.513
C6: C2 1.509, C7 1.393, C19 1.396
C7: H1 1.082, C6 1.393, C22 1.392
C8: C5 1.565, H10 1.091, C11 1.518, H12 1.091
C11: C2 1.489, C8 1.518, C23 1.344
C16: C3 1.392, H14 1.081, C22 1.389
O17: C5 1.409, H24 0.960
C19: C3 1.389, C6 1.396, H9 1.082
C22: C7 1.392, H13 1.081, C16 1.389
C23: C5 1.513, C11 1.344, H15 1.081

Double bond: C11=C23
Aromatic bonds: C3:C16, C3:C19, C6:C7, C6:C19, C7:C22, C16:C22

SMILES: O[C@@H]1C=C(Cc2ccccc2)C1

Atoms in the order of the SMILES: O17, C5, C23, C11, C2, C6, C19, C3, C16, C22, C7, C8